# Proton affinities of CC(=O)OCOc1cccc(OC(C)=O)c1 (calculated, gas phase, 298.15 K, ±3 kJ/mol)

ion formed,atom,proton affinity (kJ/mol)
CC(=O)OCOc1cccc(OC(C)=[OH+])c1,O,884.2
CC(=O)Oc1cccc(OCOC(C)=[OH+])c1,O,883.2
CC(=O)OC[OH+]c1cccc(OC(C)=O)c1,O,818.6
CC(=O)Oc1cccc(OC[OH+]C(C)=O)c1,O,805.8